Enthalpies of homolysis of CSC(N)C(=O)NCC#N, calculated (gas phase, 298.15 K, from a machine-learned potential, ±2 kJ/mol)

bond	radicals formed	enthalpy of homolysis (kJ/mol)
C-C	[CH2]NC(=O)C(N)SC + [C]#N	458
N-H	CSC(N)C(=O)[N]CC#N + [H]	451
N-H	CSC([NH])C(=O)NCC#N + [H]	414
C-N	CSC(N)[C]=O + N#CC[NH]	411
C-H	[CH2]SC(N)C(=O)NCC#N + [H]	396
C-N	CSC(N)C([NH])=O + [CH2]C#N	355
C-H	CSC(N)C(=O)N[CH]C#N + [H]	353
C-C	CS[CH]N + N#CCN[C]=O	336
C-H	CS[C](N)C(=O)NCC#N + [H]	326
C-N	CS[CH]C(=O)NCC#N + [NH2]	317
C-S	[CH3] + N#CCNC(=O)C(N)[S]	316
C-S	C[S] + N#CCNC(=O)[CH]N	250